Conformers (calculated, isolated molecules, atoms numbered as in the SMILES, hydrogens last, from a machine-learned potential, ±0.1 kcal/mol)

CSc1cnc2c(c1)CC[C@H](C(=O)O)[C@@H]2/C=N/c1ccnnn1

conformer: shape | ΔE (kcal/mol)
1: C1-S2-C3-C4 1°; C10-C11-C12-O13 16°; C11-C12-O14-H34 -178°; C11-C15-C16-N17 5°; C16-N17-C18-C19 148° | 0.00
2: C1-S2-C3-C4 -179°; C10-C11-C12-O13 -164°; C11-C12-O14-H34 176°; C11-C15-C16-N17 2°; C16-N17-C18-C19 -138° | 0.41
3: C1-S2-C3-C4 -175°; C10-C11-C12-O13 -164°; C11-C12-O14-H34 176°; C11-C15-C16-N17 3°; C16-N17-C18-C19 -140° | 0.42
4: C1-S2-C3-C4 -96°; C10-C11-C12-O13 16°; C11-C12-O14-H34 -176°; C11-C15-C16-N17 2°; C16-N17-C18-C19 -146° | 0.61
5: C1-S2-C3-C4 -2°; C10-C11-C12-O13 -108°; C11-C12-O14-H34 -180°; C11-C15-C16-N17 90°; C16-N17-C18-C19 -139° | 1.00

CSc1cnc2c(c1)CC[C@H](C(=O)O)[C@@H]2/C=N\c1ccnnn1

1: C1-S2-C3-C4 -165°; C10-C11-C12-O13 -131°; C11-C12-O14-H34 178°; C11-C15-C16-N17 -105°; C16-N17-C18-C19 -102° | 0.00
2: C1-S2-C3-C4 -177°; C10-C11-C12-O13 -112°; C11-C12-O14-H34 -180°; C11-C15-C16-N17 95°; C16-N17-C18-C19 126° | 2.10
3: C1-S2-C3-C4 -66°; C10-C11-C12-O13 -111°; C11-C12-O14-H34 -180°; C11-C15-C16-N17 96°; C16-N17-C18-C19 125° | 2.72